Enthalpies of isomers, computed (isolated molecules, 298.15 K, ±0.2 kcal/mol):

C10H19NO2Si:

isomer                               enthalpy above the lowest of these (kcal/mol)
C=CO[C@@H](/C=C/NC(C)=O)[Si](C)(C)C  2.7
C=CO[C@@H](/C=C\NC(C)=O)[Si](C)(C)C  0.0

C5H11NO2S:

isomer          enthalpy above the lowest of these (kcal/mol)
CO/C(CO)=N\CSC  1.5
CO/C(CO)=N/CSC  0.0

C12H22O2:

isomer                                    enthalpy above the lowest of these (kcal/mol)
OCC[C@@H]1CC[C@@H](CO)[C@H]2CCC[C@H]12    6.0
OCC[C@@H]1CC[C@@H](CO)[C@H]2CCC[C@@H]12   1.4
OCC[C@@H]1CC[C@@H](CO)[C@@H]2CCC[C@H]12   1.3
OCC[C@@H]1CC[C@@H](CO)[C@@H]2CCC[C@@H]12  0.0